# Vibrations, computed (isolated molecules, harmonic)

## O=C1O[C@H](c2ccccc2)C[C@H]1Cl, C10H9ClO2

Vibrational wavenumbers, cm⁻¹: 24, 61, 82, 106, 194, 228, 270, 308, 366, 408, 478, 544, 590, 624, 649, 684, 698, 711, 762, 787, 838, 861, 904, 933, 956, 991, 1006, 1010, 1019, 1038, 1050, 1073, 1106, 1174, 1195, 1199, 1212, 1245, 1261, 1268, 1319, 1325, 1353, 1362, 1404, 1480, 1491, 1536, 1636, 1657, 1858, 3057, 3068, 3147, 3161, 3171, 3185, 3194, 3202, 3211
Zero-point energy: 4.633 eV
Entropy at 298.15 K (vibrations below 60 cm^-1 counted as 60): 436.2 J/(mol K)
Rotational constants (GHz): 1.748, 0.381, 0.333

## O=C1O[C@H](c2ccccc2)C[C@@H]1Cl, C10H9ClO2

Vibrational wavenumbers, cm⁻¹: 22, 52, 77, 129, 205, 231, 268, 309, 359, 408, 458, 515, 576, 609, 624, 656, 710, 722, 770, 792, 833, 860, 929, 936, 963, 990, 1009, 1016, 1020, 1049, 1064, 1098, 1110, 1173, 1177, 1198, 1200, 1239, 1248, 1307, 1316, 1331, 1352, 1359, 1404, 1491, 1498, 1536, 1637, 1657, 1867, 3047, 3074, 3085, 3147, 3171, 3186, 3194, 3202, 3211
Zero-point energy: 4.629 eV
Entropy at 298.15 K (vibrations below 60 cm^-1 counted as 60): 435.9 J/(mol K)
Rotational constants (GHz): 1.730, 0.352, 0.337

## O=C[C@H]1C[C@H](Br)C(=O)O1, C5H5BrO3

Vibrational wavenumbers, cm⁻¹: 29, 81, 125, 151, 185, 282, 401, 470, 519, 574, 684, 717, 755, 848, 891, 930, 1012, 1050, 1089, 1112, 1188, 1205, 1235, 1262, 1319, 1337, 1380, 1406, 1486, 1786, 1865, 2976, 3044, 3067, 3162, 3175
Zero-point energy: 2.653 eV
Entropy at 298.15 K (vibrations below 60 cm^-1 counted as 60): 395.3 J/(mol K)
Rotational constants (GHz): 1.963, 0.726, 0.581

## O=C[C@H]1C[C@@H](Br)C(=O)O1, C5H5BrO3

Vibrational wavenumbers, cm⁻¹: 64, 93, 117, 158, 227, 310, 394, 462, 510, 586, 703, 740, 761, 857, 870, 938, 1018, 1036, 1071, 1105, 1172, 1189, 1235, 1250, 1317, 1346, 1354, 1401, 1489, 1786, 1865, 2971, 3070, 3098, 3151, 3178
Zero-point energy: 2.659 eV
Entropy at 298.15 K (vibrations below 60 cm^-1 counted as 60): 390.0 J/(mol K)
Rotational constants (GHz): 1.391, 1.146, 0.750

## O=C[C@H]1C[C@H](C(=O)O)OC1=O, C6H6O5

Vibrational wavenumbers, cm⁻¹: 49, 60, 82, 109, 166, 241, 292, 321, 392, 480, 555, 604, 620, 668, 692, 766, 792, 817, 855, 940, 964, 1008, 1060, 1089, 1127, 1164, 1186, 1208, 1247, 1287, 1304, 1341, 1373, 1411, 1439, 1507, 1779, 1832, 1858, 2993, 3057, 3090, 3142, 3148, 3765
Zero-point energy: 3.340 eV
Entropy at 298.15 K (vibrations below 60 cm^-1 counted as 60): 417.0 J/(mol K)
Rotational constants (GHz): 1.982, 0.801, 0.661

## O=C[C@H]1C[C@@H](C(F)(F)F)C(=O)O1, C6H5F3O3

Vibrational wavenumbers, cm⁻¹: 53, 67, 78, 115, 153, 199, 273, 321, 359, 396, 484, 527, 541, 561, 612, 700, 743, 758, 813, 856, 914, 949, 1046, 1052, 1080, 1121, 1160, 1186, 1219, 1240, 1263, 1285, 1322, 1357, 1362, 1391, 1403, 1510, 1790, 1866, 2973, 3084, 3099, 3131, 3153
Zero-point energy: 3.073 eV
Entropy at 298.15 K (vibrations below 60 cm^-1 counted as 60): 428.2 J/(mol K)
Rotational constants (GHz): 1.287, 0.914, 0.665